Calculated electron affinities of radicals (isolated molecules, 298.15 K, from a machine-learned potential, ±2 kJ/mol)

| radical | anion | electron affinity (kJ/mol) |
| --- | --- | --- |
| O=C(O)[CH]Nc1ccco1 | O=C(O)[CH-]Nc1ccco1 | 141 |
| N#C[C]1CCCCS1 | N#C[C-]1CCCCS1 | 159 |
| CS(=O)(=O)C1CCCC1[NH] | CS(=O)(=O)C1CCCC1[NH-] | 159 |
| CS(=O)(=O)[C]1CCCC1N | CS(=O)(=O)[C-]1CCCC1N | 187 |
| O=C(O)C[N]c1ccco1 | O=C(O)C[N-]c1ccco1 | 217 |
| [CH2]S(=O)(=O)C1CCCC1N | [CH2-]S(=O)(=O)C1CCCC1N | 227 |
| [CH2]C(=O)Nc1ccnc(C#N)c1 | [CH2-]C(=O)Nc1ccnc(C#N)c1 | 254 |
| CC(=O)[N]c1ccnc(C#N)c1 | CC(=O)[N-]c1ccnc(C#N)c1 | 356 |
| CSCC1=N[N]N=N1 | CSCc1nn[n-]n1 | 392 |